## Calculated reaction energies (gas phase, 298.15 K, ±0.9 kcal/mol)

reaction,reaction enthalpy (kcal/mol)
O=C(OCCl)c1cccc2ccc(O)cc12 + hydrogen chloride (Cl) ⇌ COC(=O)c1cccc2ccc(O)cc12 + chlorine (ClCl),28.4
COC(=O)c1cc(Cl)cc2ccc(OC(C)=O)cc12 + hydrogen chloride (Cl) ⇌ COC(=O)c1cccc2ccc(OC(C)=O)cc12 + chlorine (ClCl),28.9
O=C(OCCl)c1cccc2ccc([N+](=O)[O-])cc12 + hydrogen chloride (Cl) ⇌ COC(=O)c1cccc2ccc([N+](=O)[O-])cc12 + chlorine (ClCl),28.0
COc1cc([N+](=O)[O-])c2cccc(-c3ccccc3)c2c1 + water (O) ⇌ COc1ccc2cccc(-c3ccccc3)c2c1 + nitric acid (O[N+](=O)[O-]),26.4
COc1cc2c(C3CC3)cccc2cc1[N+](=O)[O-] + water (O) ⇌ COc1ccc2cccc(C3CC3)c2c1 + nitric acid (O[N+](=O)[O-]),24.7
COc1ccc2cc(Cl)cc(F)c2c1 + hydrogen chloride (Cl) ⇌ COc1ccc2cccc(F)c2c1 + chlorine (ClCl),28.8
COc1ccc2cccc(N)c2c1[N+](=O)[O-] + water (O) ⇌ COc1ccc2cccc(N)c2c1 + nitric acid (O[N+](=O)[O-]),21.2
COc1ccc2c(Cl)ccc(O)c2c1 + hydrogen chloride (Cl) ⇌ COc1ccc2cccc(O)c2c1 + chlorine (ClCl),29.0